# Reaction enthalpies from bond strengths (computed, isolated molecules, 298.15 K, bond dissociation enthalpies in kcal/mol, machine-learned potential, ±0.5 kcal/mol)

CC(C)COCS + methane, C → ethane, CC + CCCOCS: ΔH 4.6 kcal/mol
  broken: C-C in CC(C)COCS 89.7, C-H in methane, C 104.7
  formed: C-C in ethane, CC 90.0, C-H in CCCOCS 99.8

ONc1ncn[nH]1 + hydrogen chloride, Cl → ONc1nc(Cl)n[nH]1 + hydrogen, [H][H]: ΔH 17.2 kcal/mol
  broken: C-H in ONc1ncn[nH]1 118.6, Cl-H in hydrogen chloride, Cl 103.0
  formed: C-Cl in ONc1nc(Cl)n[nH]1 100.3, H-H in hydrogen, [H][H] 104.1

COC(=O)CC#N + hydrogen sulfide, S → COC(=O)CS + hydrogen cyanide, C#N: ΔH 8.4 kcal/mol
  broken: C-C in COC(=O)CC#N 112.8, S-H in hydrogen sulfide, S 90.9
  formed: C-S in COC(=O)CS 69.0, C-H in hydrogen cyanide, C#N 126.3

C=C(C)C(=O)OC + water, O → methyl hydroperoxide, COO + C=C(C)C=O: ΔH 82.6 kcal/mol
  broken: O-C in C=C(C)C(=O)OC 99.2, O-H in water, O 118.6
  formed: O-O in methyl hydroperoxide, COO 44.1, C-H in C=C(C)C=O 91.1